Computed heats of reaction (isolated molecules, 298.15 K, from a machine-learned potential, ±0.03 eV):

reaction: reaction enthalpy (eV) | Gibbs energy of reaction (eV)
CCCC(C)[N+](=O)[O-] + chlorine, ClCl → CC(CCCCl)[N+](=O)[O-] + hydrogen chloride, Cl: -1.262 | -1.216
CCCC(C)[N+](=O)[O-] + 3 hydrogen, [H][H] → CCCC(C)N + 2 water, O: -4.393 | -4.240
CCCC(C)[N+](=O)[O-] + chlorine, ClCl → CCCC(C)(Cl)[N+](=O)[O-] + hydrogen chloride, Cl: -1.128 | -1.082
CCCC(C)[N+](=O)[O-] + methane, C → ethane, CC + CCC(C)[N+](=O)[O-]: 0.118 | 0.086
COC(=O)C(C)CC(=O)O + methylamine, CN → CNC(=O)CC(C)C(=O)OC + water, O: -0.294 | -0.265
COC(=O)C(C)CC(=O)O + chlorine, ClCl → COC(=O)C(C)(Cl)CC(=O)O + hydrogen chloride, Cl: -1.186 | -1.136
COC(=O)C(C)CC(=O)O + methanol, CO → COC(=O)CC(C)C(=O)OC + water, O: -0.214 | -0.157
COC(=O)C(C)CC(=O)O + water, O → CC(CC(=O)O)C(=O)O + methanol, CO: 0.223 | 0.168
COC(=O)C(C)CC(C)(C)C + chlorine, ClCl → COC(=O)C(CCl)CC(C)(C)C + hydrogen chloride, Cl: -1.215 | -1.194
COC(=O)C(C)CC(C)(C)C + methane, C → ethane, CC + COC(=O)CCC(C)(C)C: 0.159 | 0.085
COC(=O)C(C)CC(C)(C)C + water, O → CC(CC(C)(C)C)C(=O)O + methanol, CO: 0.225 | 0.166
COC(=O)C(C)CC(C)(C)C + methane, C → CC(C)CC(C)(C)C + methyl formate, COC=O: 0.493 | 0.393